## Cross cut from copper, Cu52, computed

Root-mean-square spreads of the atoms along three axes (Å): as cut 3.3 × 3.3 × 3.3, relaxed 2.5 × 2.3 × 2.1

Energy released: 32.0 eV, error not measured

As cut (Å):
Cu (-8.96, -1.76, 0.02); Cu (-8.98, -0.02, 1.80); Cu (-7.19, -1.80, 1.80); Cu (-7.21, 0.02, 0.01); Cu (-5.39, -1.79, 0.02); Cu (-5.36, 0.02, 1.74); Cu (-3.60, -1.82, 1.81); Cu (-3.61, -0.00, -0.02); Cu (-1.79, -8.99, 0.02); Cu (-1.79, -7.19, 1.76); Cu (-1.75, -5.37, 0.01); Cu (-1.81, -3.60, 1.81); Cu (-1.79, -1.79, -7.20); Cu (-1.79, -1.81, -3.61); Cu (-1.79, -1.77, -0.02); Cu (-1.79, -1.80, 3.58); Cu (-1.80, -1.80, 7.19); Cu (-1.81, -0.02, -5.37); Cu (-1.81, -0.04, -1.77); Cu (-1.79, 0.03, 1.78); Cu (-1.81, -0.02, 5.36); Cu (-1.78, -0.00, 8.98); Cu (-1.79, 1.83, 0.02); Cu (-1.81, 3.57, 1.77); Cu (-1.77, 5.37, 0.02); Cu (-1.78, 7.15, 1.84); Cu (-0.01, -9.00, 1.80); Cu (-0.01, -7.15, -0.02); Cu (-0.03, -5.37, 1.80); Cu (0.01, -3.58, -0.01); Cu (0.02, -1.80, -5.37); Cu (0.01, -1.83, -1.78); Cu (-0.00, -1.78, 1.80); Cu (0.02, -1.79, 5.37); Cu (0.02, -1.84, 8.98); Cu (-0.02, 0.01, -7.17); Cu (-0.03, -0.03, -3.61); Cu (-0.04, -0.04, -0.02); Cu (-0.02, 0.01, 3.61); Cu (-0.01, 0.01, 7.18); Cu (-0.01, 1.76, 1.79); Cu (-0.01, 3.62, 0.01); Cu (0.01, 5.36, 1.84); Cu (-0.01, 7.15, 0.04); Cu (1.79, -1.80, -0.01); Cu (1.78, 0.01, 1.77); Cu (3.60, -1.74, 1.80); Cu (3.56, -0.00, 0.04); Cu (5.40, -1.79, 0.01); Cu (5.37, 0.01, 1.82); Cu (7.18, -1.80, 1.80); Cu (7.16, -0.01, 0.00)

Relaxed (Å):
Cu -5.37 -1.86 -1.08
Cu -4.97 1.77 1.27
Cu -5.04 -0.71 1.16
Cu -4.37 0.51 -1.00
Cu -4.73 -3.14 0.92
Cu -3.90 0.34 3.20
Cu -2.97 -1.87 2.23
Cu -3.00 0.60 1.01
Cu -0.87 -4.53 -1.90
Cu -1.45 -5.68 0.14
Cu -3.17 -3.97 -0.92
Cu -2.78 -4.32 1.71
Cu -3.54 -1.20 -2.60
Cu -1.40 -2.21 -1.94
Cu -3.19 -1.67 -0.23
Cu -1.79 -3.48 3.79
Cu -0.34 -1.72 4.79
Cu -2.98 1.23 -3.06
Cu -1.83 0.09 -1.36
Cu -1.36 -0.10 3.03
Cu -2.73 -1.30 4.63
Cu -1.28 0.72 5.20
Cu -0.92 1.64 1.21
Cu -2.20 2.17 3.35
Cu -2.57 2.32 -0.93
Cu -2.90 3.14 1.26
Cu 1.67 -5.96 1.69
Cu 0.87 -4.61 -0.14
Cu -0.37 -4.80 2.12
Cu -1.18 -3.25 0.26
Cu 0.28 -0.56 -2.58
Cu 0.98 -2.89 -2.02
Cu -0.24 -2.31 2.40
Cu 0.75 -3.82 4.04
Cu 1.95 -1.71 3.47
Cu -0.56 1.83 -2.41
Cu 0.52 0.58 -0.49
Cu -1.11 -0.83 0.71
Cu 1.04 0.20 4.53
Cu 2.79 0.83 2.85
Cu 0.25 2.04 3.35
Cu 1.39 2.47 1.21
Cu -0.65 3.86 1.98
Cu -0.29 3.23 -0.44
Cu 0.93 -1.95 0.19
Cu 0.89 -0.03 1.91
Cu 1.92 -3.59 1.85
Cu 2.42 -0.86 -1.35
Cu 2.90 -3.17 -0.40
Cu 2.87 0.84 0.33
Cu 3.00 -1.35 1.30
Cu 1.80 2.23 -1.45

## Ring cut from copper chloride, Cu16Cl16

Root-mean-square spreads of the atoms along three axes (Å): as cut 5.7 × 5.7 × 0.9, relaxed 3.1 × 2.7 × 1.7

Energy released: 15.0 eV, ±2%

## Skateboard cut from magnesium oxide, Mg28O28, heated, 1.5 ps at each temperature

| temperature (K) | bonds left from before heating | pieces | outcome |
| --- | --- | --- | --- |
| 300 | 100% | 1 | bends but holds |
| 700 | 96% | 1 | bends but holds |
| 1100 | 90% | 1 | bends but holds |
| 1600 | 94% | 1 | bends but holds |
| 2200 | 71% | 1 | rearranges |

## Spider cut from table salt, Na33Cl33

Root-mean-square spreads of the atoms along three axes (Å): as cut 5.9 × 5.3 × 2.0, relaxed 4.6 × 3.3 × 2.3

Energy released: 36.3 eV, ±2%